Geometry and vibrations of CC(=O)c1ccc(Cl)c2cc(O)cc(NN)c12, C12H11ClN2O2 (calculated, gas phase, Å, at the energy minimum):

Frequencies (harmonic, cm-1): 38, 74, 107, 122, 149, 170, 178, 185, 200, 218, 272, 292, 297, 332, 356, 363, 388, 403, 422, 485, 502, 530, 546, 584, 632, 642, 646, 675, 694, 718, 808, 832, 842, 853, 880, 886, 948, 964, 966, 1011, 1021, 1040, 1111, 1132, 1158, 1178, 1199, 1204, 1248, 1291, 1312, 1338, 1347, 1389, 1394, 1407, 1451, 1468, 1480, 1494, 1499, 1566, 1626, 1630, 1671, 1684, 1749, 3040, 3123, 3166, 3189, 3192, 3197, 3213, 3449, 3538, 3547, 3833
Zero-point energy: 134.1 kcal/mol
Entropy at 298.15 K (vibrations below 60 cm^-1 counted as 60): 512.1 J/(mol K)
Rotational constants (GHz): 0.562, 0.377, 0.246

28
C12H11ClN2O2
H 0.8356 -3.5583 -0.8519
H -1.4043 2.8802 3.4892
C -1.6326 1.4647 1.5171
C -1.3399 -1.1857 -1.7682
N 2.1536 0.2023 0.1427
H 2.3405 0.5721 -1.8059
Cl -4.2531 0.7770 0.1204
H 2.8511 0.2526 0.8714
C 1.0692 -1.5475 -1.4614
H -1.2762 -1.8891 -2.5871
H 1.2975 -2.4778 0.4627
C -0.2796 0.1078 -0.0221
C -0.4956 1.8286 2.1885
H -3.4844 -0.9452 -1.9430
H 2.1946 1.9318 -0.8914
C -0.2011 -0.8299 -1.0844
H -2.6010 1.8221 1.8373
C -2.5930 -0.6621 -1.4034
H 1.6553 1.7769 2.2500
C 0.8848 0.5858 0.6507
H 2.5054 -2.9588 -0.7654
C -1.5448 0.6044 0.3964
C 1.4647 -2.7055 -0.5868
O 1.6391 -1.2960 -2.5038
C 0.7745 1.4097 1.7406
C -2.6879 0.1908 -0.3365
N 2.6268 1.0152 -0.9396
O -0.4992 2.6337 3.2839